Geometry (computed, isolated molecules, Å, at the energy minimum)

CS(=O)(=O)c1ccc(CO)cc1[C@@H](O)C1CC1, C12H16O4S:

33
C12H16O4S
C -0.2504 -3.6958 0.6043
S -1.1514 -2.7067 -0.5485
O -1.2500 -3.4473 -1.7710
O -2.3633 -2.2593 0.0899
C -0.0754 -1.3238 -0.8365
C 0.7926 -1.4916 -1.9124
C 1.7026 -0.4967 -2.2426
C 1.7469 0.6711 -1.4939
C 2.7440 1.7556 -1.8160
O 2.2325 3.0615 -1.6229
C 0.8632 0.8325 -0.4272
C -0.0612 -0.1445 -0.0646
C -1.0251 0.1179 1.0907
O -0.9794 -0.9362 2.0480
C -0.7600 1.4047 1.8136
C -1.9066 2.0459 2.5320
C -1.3534 2.6794 1.2851
H -0.0310 -3.0987 1.4847
H -0.8962 -4.5381 0.8451
H 0.6590 -4.0380 0.1186
H 0.7262 -2.3956 -2.5000
H 2.3643 -0.6304 -3.0882
H 3.5994 1.6793 -1.1455
H 3.1127 1.6206 -2.8362
H 1.4852 3.1786 -2.2132
H 0.8928 1.7610 0.1223
H -2.0319 0.1723 0.6660
H -1.6990 -1.5309 1.8135
H 0.2079 1.4690 2.2931
H -1.7031 2.5265 3.4759
H -2.8672 1.5564 2.4671
H -0.7779 3.5870 1.3847
H -1.9466 2.6146 0.3840

Rotational constants (GHz): 0.517, 0.362, 0.232

O=C(/C=C(/O)Cc1ccccc1)Cc1ccco1, C15H14O3:

32
C15H14O3
O 1.6084 -0.7665 -0.5314
C 0.5683 -0.5694 -1.1362
C -0.6967 -0.1530 -0.5305
C -0.9272 -0.0163 0.7919
O -2.1311 0.3839 1.2604
C 0.0342 -0.2482 1.9131
C 0.6555 1.0542 2.3697
C 1.9284 1.4154 1.9308
C 2.4966 2.6178 2.3398
C 1.7975 3.4712 3.1859
C 0.5255 3.1170 3.6236
C -0.0418 1.9147 3.2172
C 0.5311 -0.7497 -2.6534
C -0.4350 -1.7931 -3.0858
C -0.3146 -3.1247 -3.3175
C -1.6216 -3.5970 -3.6647
C -2.4350 -2.5166 -3.6160
O -1.7317 -1.4038 -3.2653
H -1.5147 0.0386 -1.2154
H -2.7105 0.5814 0.5180
H -0.5286 -0.6959 2.7329
H 0.8084 -0.9325 1.5834
H 2.4642 0.7517 1.2663
H 3.4866 2.8858 1.9979
H 2.2410 4.4038 3.5052
H -0.0230 3.7742 4.2838
H -1.0319 1.6407 3.5562
H 1.5347 -1.0214 -2.9695
H 0.2612 0.2030 -3.1140
H 0.5947 -3.6953 -3.2514
H -1.9108 -4.5999 -3.9221
H -3.4823 -2.3703 -3.8028

Rotational constants (GHz): 1.144, 0.184, 0.169

CC(=O)NC1=CCC[C@@H]1[N+](=O)[O-], C7H10N2O3:

22
C7H10N2O3
C -3.4001 -1.0363 0.6184
C -1.9377 -1.2974 0.3604
O -1.4491 -2.4082 0.3767
N -1.2079 -0.1733 0.0617
C 0.1614 -0.1475 -0.1873
C 1.0789 -1.1222 -0.1459
C 2.4563 -0.5953 -0.4285
C 2.2068 0.8350 -0.9375
C 0.7834 1.1808 -0.5258
N 0.6991 2.0532 0.7140
O -0.4100 2.5250 0.9445
O 1.6815 2.1986 1.4134
H -3.9307 -1.0202 -0.3330
H -3.7951 -1.8470 1.2209
H -3.5665 -0.0857 1.1216
H -1.6532 0.7234 0.1660
H 0.8542 -2.1472 0.0938
H 3.0614 -0.5991 0.4801
H 2.9847 -1.1968 -1.1671
H 2.2456 0.8543 -2.0252
H 2.9196 1.5603 -0.5571
H 0.2174 1.7452 -1.2639

Rotational constants (GHz): 1.477, 0.693, 0.517